# Calculated conformers of C=CC[C@@H](C=C)S/C=C\C(F)F (gas phase, atoms numbered as in the SMILES, hydrogens last, machine-learned potential, ±0.1 kcal/mol)

| conformer | shape | ΔE (kcal/mol) |
| --- | --- | --- |
| 1 | C1-C2-C3-C4 117°; C2-C3-C4-C5 64°; C3-C4-C5-C6 -126°; C3-C4-S7-C8 176°; C4-S7-C8-C9 -156° | 0.00 |
| 2 | C1-C2-C3-C4 124°; C2-C3-C4-C5 179°; C3-C4-C5-C6 8°; C3-C4-S7-C8 -60°; C4-S7-C8-C9 137° | 0.01 |
| 3 | C1-C2-C3-C4 -115°; C2-C3-C4-C5 173°; C3-C4-C5-C6 -123°; C3-C4-S7-C8 175°; C4-S7-C8-C9 176° | 0.82 |
| 4 | C1-C2-C3-C4 116°; C2-C3-C4-C5 -60°; C3-C4-C5-C6 -124°; C3-C4-S7-C8 171°; C4-S7-C8-C9 179° | 1.02 |
| 5 | C1-C2-C3-C4 -117°; C2-C3-C4-C5 -61°; C3-C4-C5-C6 -120°; C3-C4-S7-C8 169°; C4-S7-C8-C9 179° | 1.22 |